Bonds broken and formed (computed, gas phase, 298.15 K, bond dissociation enthalpies in kJ/mol, machine-learned potential, ±2 kJ/mol)

CC(=O)C(C)CCC#N + chlorine (ClCl) -> N#CCCCl + CC(=O)C(C)Cl: ΔH -76.4 kJ/mol
  broken: C-C in CC(=O)C(C)CCC#N 344.2, Cl-Cl in chlorine (ClCl) 242.0
  formed: C-Cl in N#CCCCl 351.6, C-Cl in CC(=O)C(C)Cl 311.0

CC(=O)C(C)CCC(C)(C)C + hydrogen fluoride (F) -> CC(=O)C(C)CCF + isobutane (CC(C)C): ΔH 49.2 kJ/mol
  broken: C-C in CC(=O)C(C)CCC(C)(C)C 360.5, F-H in hydrogen fluoride (F) 570.3
  formed: C-F in CC(=O)C(C)CCF 476.7, C-H in isobutane (CC(C)C) 404.9